Conformers, computed (isolated molecules, atoms numbered as in the SMILES, hydrogens last, ±0.4 kJ/mol):

**C=C[C@H](O/C=C\CF)c1ccc(OC)cc1**

| conformer | shape | energy above the lowest (kJ/mol) |
| --- | --- | --- |
| 1 | C1-C2-C3-O4 132°; C2-C3-O4-C5 170°; C3-O4-C5-C6 165°; C5-C6-C7-F8 -122°; C2-C3-C9-C10 -101° | 0.0 |
| 2 | C1-C2-C3-O4 2°; C2-C3-O4-C5 174°; C3-O4-C5-C6 174°; C5-C6-C7-F8 -120°; C2-C3-C9-C10 70° | 1.1 |
| 3 | C1-C2-C3-O4 -123°; C2-C3-O4-C5 172°; C3-O4-C5-C6 -167°; C5-C6-C7-F8 123°; C2-C3-C9-C10 82° | 2.7 |
| 4 | C1-C2-C3-O4 -123°; C2-C3-O4-C5 67°; C3-O4-C5-C6 -174°; C5-C6-C7-F8 120°; C2-C3-C9-C10 -98° | 2.8 |
| 5 | C1-C2-C3-O4 -121°; C2-C3-O4-C5 72°; C3-O4-C5-C6 -176°; C5-C6-C7-F8 -119°; C2-C3-C9-C10 -18° | 4.2 |

**C=C[C@H](O/C=C\CF)c1cccs1**

| conformer | shape | energy above the lowest (kJ/mol) |
| --- | --- | --- |
| 1 | C1-C2-C3-O4 3°; C2-C3-O4-C5 173°; C3-O4-C5-C6 175°; C5-C6-C7-F8 -123°; C2-C3-C9-C10 -124° | 0.0 |
| 2 | C1-C2-C3-O4 128°; C2-C3-O4-C5 168°; C3-O4-C5-C6 164°; C5-C6-C7-F8 -121°; C2-C3-C9-C10 87° | 0.8 |
| 3 | C1-C2-C3-O4 -123°; C2-C3-O4-C5 173°; C3-O4-C5-C6 -167°; C5-C6-C7-F8 125°; C2-C3-C9-C10 -111° | 1.1 |
| 4 | C1-C2-C3-O4 130°; C2-C3-O4-C5 167°; C3-O4-C5-C6 -170°; C5-C6-C7-F8 117°; C2-C3-C9-C10 76° | 2.2 |
| 5 | C1-C2-C3-O4 -122°; C2-C3-O4-C5 67°; C3-O4-C5-C6 165°; C5-C6-C7-F8 -127°; C2-C3-C9-C10 -105° | 2.3 |

**C=C[C@H](O/C=C/CN)C(=C)C**

| conformer | shape | energy above the lowest (kJ/mol) |
| --- | --- | --- |
| 1 | C1-C2-C3-O4 -130°; C2-C3-O4-C5 161°; C3-O4-C5-C6 4°; C5-C6-C7-N8 -122°; C6-C7-N8-H20 64° | 0.0 |
| 2 | C1-C2-C3-O4 -129°; C2-C3-O4-C5 161°; C3-O4-C5-C6 5°; C5-C6-C7-N8 -115°; C6-C7-N8-H20 51° | 0.5 |
| 3 | C1-C2-C3-O4 3°; C2-C3-O4-C5 166°; C3-O4-C5-C6 2°; C5-C6-C7-N8 -10°; C6-C7-N8-H20 173° | 1.5 |
| 4 | C1-C2-C3-O4 -136°; C2-C3-O4-C5 76°; C3-O4-C5-C6 0°; C5-C6-C7-N8 120°; C6-C7-N8-H20 179° | 2.9 |
| 5 | C1-C2-C3-O4 -141°; C2-C3-O4-C5 75°; C3-O4-C5-C6 -1°; C5-C6-C7-N8 -115°; C6-C7-N8-H20 52° | 3.5 |

**C=C[C@H](O/C=C\CN)C(=C)C**

| conformer | shape | energy above the lowest (kJ/mol) |
| --- | --- | --- |
| 1 | C1-C2-C3-O4 5°; C2-C3-O4-C5 172°; C3-O4-C5-C6 -176°; C5-C6-C7-N8 128°; C6-C7-N8-H20 179° | 0.0 |
| 2 | C1-C2-C3-O4 3°; C2-C3-O4-C5 173°; C3-O4-C5-C6 148°; C5-C6-C7-N8 -110°; C6-C7-N8-H20 -56° | 2.1 |
| 3 | C1-C2-C3-O4 -124°; C2-C3-O4-C5 70°; C3-O4-C5-C6 165°; C5-C6-C7-N8 -130°; C6-C7-N8-H20 65° | 3.5 |
| 4 | C1-C2-C3-O4 -129°; C2-C3-O4-C5 164°; C3-O4-C5-C6 -175°; C5-C6-C7-N8 130°; C6-C7-N8-H20 -65° | 3.5 |
| 5 | C1-C2-C3-O4 -123°; C2-C3-O4-C5 70°; C3-O4-C5-C6 -166°; C5-C6-C7-N8 -111°; C6-C7-N8-H20 57° | 4.7 |

**C=C[C@H](O/C=C/CN)C(=O)OC**

| conformer | shape | energy above the lowest (kJ/mol) |
| --- | --- | --- |
| 1 | C1-C2-C3-O4 1°; C2-C3-O4-C5 171°; C3-O4-C5-C6 1°; C5-C6-C7-N8 -116°; C6-C7-N8-H21 -177° | 0.0 |
| 2 | C1-C2-C3-O4 -133°; C2-C3-O4-C5 174°; C3-O4-C5-C6 -1°; C5-C6-C7-N8 115°; C6-C7-N8-H21 64° | 1.1 |
| 3 | C1-C2-C3-O4 -134°; C2-C3-O4-C5 173°; C3-O4-C5-C6 0°; C5-C6-C7-N8 -9°; C6-C7-N8-H21 -69° | 4.5 |
| 4 | C1-C2-C3-O4 1°; C2-C3-O4-C5 170°; C3-O4-C5-C6 176°; C5-C6-C7-N8 113°; C6-C7-N8-H21 65° | 7.5 |
| 5 | C1-C2-C3-O4 6°; C2-C3-O4-C5 83°; C3-O4-C5-C6 -8°; C5-C6-C7-N8 -114°; C6-C7-N8-H21 53° | 7.8 |

**C=C[C@H](O/C=C\CN)C(=O)OC**

| conformer | shape | energy above the lowest (kJ/mol) |
| --- | --- | --- |
| 1 | C1-C2-C3-O4 2°; C2-C3-O4-C5 166°; C3-O4-C5-C6 139°; C5-C6-C7-N8 -102°; C6-C7-N8-H21 58° | 0.0 |
| 2 | C1-C2-C3-O4 2°; C2-C3-O4-C5 164°; C3-O4-C5-C6 146°; C5-C6-C7-N8 105°; C6-C7-N8-H21 59° | 6.1 |
| 3 | C1-C2-C3-O4 1°; C2-C3-O4-C5 169°; C3-O4-C5-C6 -172°; C5-C6-C7-N8 130°; C6-C7-N8-H21 178° | 6.5 |
| 4 | C1-C2-C3-O4 -131°; C2-C3-O4-C5 175°; C3-O4-C5-C6 155°; C5-C6-C7-N8 -131°; C6-C7-N8-H21 -177° | 7.1 |